Conformers of C[C@H]1CNc2c(ccc(Nc3nc(F)n[nH]3)c2[Si](C)(C)C)C1 (computed, gas phase, atoms numbered as in the SMILES, hydrogens last, from a machine-learned potential, ±0.4 kJ/mol)

| conformer | shape | relative energy (kJ/mol) |
| --- | --- | --- |
| 1 | C8-C9-N10-C11 -112°; C9-N10-C11-N12 170°; C9-C17-Si18-C19 -119° | 0.00 |
| 2 | C8-C9-N10-C11 -55°; C9-N10-C11-N12 165°; C9-C17-Si18-C19 179° | 0.71 |
| 3 | C8-C9-N10-C11 -51°; C9-N10-C11-N12 165°; C9-C17-Si18-C19 -65° | 0.97 |
| 4 | C8-C9-N10-C11 -57°; C9-N10-C11-N12 164°; C9-C17-Si18-C19 -68° | 2.13 |
| 5 | C8-C9-N10-C11 57°; C9-N10-C11-N12 -164°; C9-C17-Si18-C19 -178° | 2.52 |